**Computed isomers (isolated molecules, 298.15 K, ±3 kJ/mol)**

C7H13F3O2Si:

isomer: enthalpy above the lowest of these (kJ/mol)
- C[Si](C)(C)CC(=O)OCC(F)(F)F: 0.0
- C[Si](C)(C)COC(=O)CC(F)(F)F: 27.5
- C[Si](C)(C)CC(=O)COC(F)(F)F: 46.8
- C[Si](C)(C)[C@H](O)C(=O)CC(F)(F)F: 56.3
- C[Si](C)(C)C/C(O)=C/OC(F)(F)F: 87.9
- C[Si](C)(C)/C=C/OCOC(F)(F)F: 127.7
- C[Si](C)(C)[C@H](O)/C=C\OC(F)(F)F: 132.9

C8H16BrN3O2S:

- CS[C@]1(N)N[C@](Br)(C(N)=O)CC[C@H]1CO: 0.0
- OC[C@H]1[C@H](CN/C=N\O)[C@H](Br)CN[C@@H]1S: 243.8